Conformers of CSCC(=O)c1ccc(C#N)cc1, computed (gas phase, atoms numbered as in the SMILES, hydrogens last, from a machine-learned potential, ±0.1 kcal/mol):

conformer,shape,ΔE (kcal/mol)
1,C1-S2-C3-C4 67°; S2-C3-C4-O5 -98°; C3-C4-C6-C7 176°,0.00
2,C1-S2-C3-C4 -68°; S2-C3-C4-O5 6°; C3-C4-C6-C7 -3°,2.35
3,C1-S2-C3-C4 171°; S2-C3-C4-O5 -108°; C3-C4-C6-C7 180°,2.57
4,C1-S2-C3-C4 -179°; S2-C3-C4-O5 -1°; C3-C4-C6-C7 -177°,3.07